Conformers (computed, gas phase, atoms numbered as in the SMILES, hydrogens last, machine-learned potential, ±0.004 eV):

CO[C@@]12C[C@H](C(C)=O)SC[C@@H]1C[C@H]2NN

conformer  shape                                                                             ΔE (eV)
1          C1-O2-C3-C4 -147°; C4-C5-C6-C7 156°; C12-C13-N14-N15 -178°; C13-N14-N15-H32 -76°  0.000
2          C1-O2-C3-C4 59°; C4-C5-C6-C7 159°; C12-C13-N14-N15 -63°; C13-N14-N15-H32 31°      0.048
3          C1-O2-C3-C4 -150°; C4-C5-C6-C7 177°; C12-C13-N14-N15 -83°; C13-N14-N15-H32 85°    0.055
4          C1-O2-C3-C4 -149°; C4-C5-C6-C7 170°; C12-C13-N14-N15 -78°; C13-N14-N15-H32 160°   0.089
5          C1-O2-C3-C4 58°; C4-C5-C6-C7 -82°; C12-C13-N14-N15 -63°; C13-N14-N15-H32 32°      0.117

CO[C@@]12C[C@@](F)([Si](C)(C)C)[C@@H](O)C[C@@]1(Cl)S[C@@H]2NN

conformer  shape                                                                                                                                                                                                                                             ΔE (eV)
1          C1-O2-C3-C4 95°; C4-C5-Si7-C8 96°; C5-C11-O12-H35 -70°; S16-C17-N18-N19 71°; C17-N18-N19-H40 -84°; O2 on C3 axial; C17 on C3 equatorial; F6 on C5 equatorial; Si7 on C5 axial; O12 on C11 equatorial; Cl15 on C14 axial; S16 on C14 equatorial    0.000
2          C1-O2-C3-C4 94°; C4-C5-Si7-C8 -143°; C5-C11-O12-H35 -71°; S16-C17-N18-N19 65°; C17-N18-N19-H40 77°; O2 on C3 axial; C17 on C3 equatorial; F6 on C5 equatorial; Si7 on C5 axial; O12 on C11 equatorial; Cl15 on C14 axial; S16 on C14 equatorial   0.025
3          C1-O2-C3-C4 82°; C4-C5-Si7-C8 56°; C5-C11-O12-H35 76°; S16-C17-N18-N19 70°; C17-N18-N19-H40 -83°; hydrogen bond O12-H···O2 1.97 Å                                                                                                                 0.049
4          C1-O2-C3-C4 176°; C4-C5-Si7-C8 -140°; C5-C11-O12-H35 -69°; S16-C17-N18-N19 65°; C17-N18-N19-H40 77°; O2 on C3 axial; C17 on C3 equatorial; F6 on C5 equatorial; Si7 on C5 axial; O12 on C11 equatorial; Cl15 on C14 axial; S16 on C14 equatorial  0.065
5          C1-O2-C3-C4 90°; C4-C5-Si7-C8 -26°; C5-C11-O12-H35 86°; S16-C17-N18-N19 70°; C17-N18-N19-H40 -83°; O2 on C3 axial; C17 on C3 equatorial; F6 on C5 equatorial; Si7 on C5 axial; O12 on C11 equatorial; Cl15 on C14 axial; S16 on C14 equatorial    0.106

CO[C@@]12C[C@@](F)([Si](C)(C)C)[C@H](O)C[C@]1(Cl)S[C@H]2NN

conformer  shape                                                                                                  ΔE (eV)
1          C1-O2-C3-C4 64°; C4-C5-Si7-C8 88°; C5-C11-O12-H35 -49°; S16-C17-N18-N19 -59°; C17-N18-N19-H40 -77°     0.000
2          C1-O2-C3-C4 59°; C4-C5-Si7-C8 -35°; C5-C11-O12-H35 -48°; S16-C17-N18-N19 41°; C17-N18-N19-H40 -39°     0.011
3          C1-O2-C3-C4 -53°; C4-C5-Si7-C8 59°; C5-C11-O12-H35 -52°; S16-C17-N18-N19 -178°; C17-N18-N19-H40 -86°   0.138
4          C1-O2-C3-C4 -54°; C4-C5-Si7-C8 59°; C5-C11-O12-H35 -54°; S16-C17-N18-N19 -62°; C17-N18-N19-H40 83°     0.159
5          C1-O2-C3-C4 -65°; C4-C5-Si7-C8 -159°; C5-C11-O12-H35 -59°; S16-C17-N18-N19 -58°; C17-N18-N19-H40 -78°  0.232

CO[C@@]12C[C@](F)([Si](C)(C)C)[C@@H](O)C[C@@]1(Cl)S[C@H]2NN

conformer  shape                                                                                                                                                                                                                                              ΔE (eV)
1          C1-O2-C3-C4 53°; C4-C5-Si7-C8 42°; C5-C11-O12-H35 51°; S16-C17-N18-N19 -68°; C17-N18-N19-H40 36°; O2 on C3 axial; C17 on C3 equatorial; F6 on C5 axial; Si7 on C5 equatorial; O12 on C11 equatorial; Cl15 on C14 axial; S16 on C14 equatorial      0.000
2          C1-O2-C3-C4 53°; C4-C5-Si7-C8 167°; C5-C11-O12-H35 50°; S16-C17-N18-N19 -74°; C17-N18-N19-H40 -158°; O2 on C3 axial; C17 on C3 equatorial; F6 on C5 axial; Si7 on C5 equatorial; O12 on C11 equatorial; Cl15 on C14 axial; S16 on C14 equatorial   0.021
3          C1-O2-C3-C4 54°; C4-C5-Si7-C8 -77°; C5-C11-O12-H35 51°; S16-C17-N18-N19 -62°; C17-N18-N19-H40 -58°; O2 on C3 axial; C17 on C3 equatorial; F6 on C5 axial; Si7 on C5 equatorial; O12 on C11 equatorial; Cl15 on C14 axial; S16 on C14 equatorial    0.141
4          C1-O2-C3-C4 53°; C4-C5-Si7-C8 159°; C5-C11-O12-H35 -174°; S16-C17-N18-N19 -68°; C17-N18-N19-H40 -81°; O2 on C3 axial; C17 on C3 equatorial; F6 on C5 axial; Si7 on C5 equatorial; O12 on C11 equatorial; Cl15 on C14 axial; S16 on C14 equatorial  0.166

CO[C@@]12C[C@@H](F)NC[C@H](C(F)F)[C@H]1C2

conformer  shape                                 ΔE (eV)
1          C1-O2-C3-C4 78°; C8-C9-C10-F11 -180°  0.000
2          C1-O2-C3-C4 77°; C8-C9-C10-F11 -56°   0.012
3          C1-O2-C3-C4 77°; C8-C9-C10-F11 180°   0.040
4          C1-O2-C3-C4 82°; C8-C9-C10-F11 178°   0.260

CO[C@@]12C[C@H](F)NC[C@H](C(F)F)[C@@H]1C2

conformer  shape                                 ΔE (eV)
1          C1-O2-C3-C4 74°; C8-C9-C10-F11 60°    0.000
2          C1-O2-C3-C4 -73°; C8-C9-C10-F11 173°  0.008
3          C1-O2-C3-C4 -78°; C8-C9-C10-F11 167°  0.083
4          C1-O2-C3-C4 79°; C8-C9-C10-F11 57°    0.108
5          C1-O2-C3-C4 -71°; C8-C9-C10-F11 57°   0.113